# Conformers (computed, gas phase, atoms numbered as in the SMILES, hydrogens last, from a machine-learned potential, ±0.4 kJ/mol)

## O=C(COC(F)(F)F)O/N=C\[SiH3]

conformer: shape | relative energy (kJ/mol)
1: O1-C2-C3-O4 -2°; C2-C3-O4-C5 98°; C3-O4-C5-F6 -174°; O1-C2-O9-N10 -179°; C2-O9-N10-C11 -179° | 0.0
2: O1-C2-C3-O4 0°; C2-C3-O4-C5 97°; C3-O4-C5-F6 -173°; O1-C2-O9-N10 179°; C2-O9-N10-C11 177° | 0.0
3: O1-C2-C3-O4 0°; C2-C3-O4-C5 179°; C3-O4-C5-F6 -60°; O1-C2-O9-N10 -180°; C2-O9-N10-C11 180° | 0.4
4: O1-C2-C3-O4 -166°; C2-C3-O4-C5 90°; C3-O4-C5-F6 -173°; O1-C2-O9-N10 1°; C2-O9-N10-C11 174° | 1.5
5: O1-C2-C3-O4 169°; C2-C3-O4-C5 174°; C3-O4-C5-F6 59°; O1-C2-O9-N10 -1°; C2-O9-N10-C11 178° | 3.7

## O=C1C[C@@H](F)CCN1S

conformer: shape; relative energy (kJ/mol)
1: C7-N8-S9-H17 161°; 0.0
2: C7-N8-S9-H17 96°; 9.3

## C1CC[C@@H]2[C@@H](C1)CCC[C@@H]1CCCC[C@@H]12

conformer: shape | relative energy (kJ/mol)
1: differs in other angles | 0.0
2: C15 on C4 equatorial; C7 on C5 equatorial; C9 on C10 equatorial; C4 on C15 axial | 2.6
3: differs in other angles | 8.4
4: differs in other angles | 18.0
5: differs in other angles | 21.2

## C1CC[C@@H]2[C@@H](C1)CCC[C@@H]1CCCC[C@H]12

1: C15 on C4 equatorial; C7 on C5 equatorial; C9 on C10 equatorial; C4 on C15 equatorial | 0.0
2: differs in other angles | 20.3
3: differs in other angles | 20.8
4: differs in other angles | 25.9
5: differs in other angles | 34.4

## COC(=O)[C@@H]1C[N@@]1N

1: C1-O2-C3-O4 0°; O2-C3-C5-C6 -158°; C6-N7-N8-H15 161° | 0.0
2: C1-O2-C3-O4 -2°; O2-C3-C5-C6 22°; C6-N7-N8-H15 158° | 1.3
3: C1-O2-C3-O4 171°; O2-C3-C5-C6 150°; C6-N7-N8-H15 -87° | 33.5